Calculated positions (Å) and forces (eV/Å, ±0.009), distorted molecules. Atoms in the order of the SMILES, hydrogens last

CC[C@H]1CC[C@@H]1[N+](=O)[O-]

Energy above the relaxed shape: 0.43 eV

atom  x (Å)  y (Å)  z (Å)  Fx (eV/Å)  Fy (eV/Å)  Fz (eV/Å)
C1    1.29   -0.34  -2.01  -1.21      1.11       2.53
C2    -0.09  0.21   -1.60  0.46       0.37       -0.43
C3    -0.23  0.56   -0.15  2.33       0.08       0.52
C4    -1.54  0.92   0.50   -1.55      -0.26      -1.17
C5    -1.13  0.17   1.73   -1.09      -1.56      1.73
C6    -0.12  -0.59  0.92   -0.03      -0.46      -1.56
N7    1.23   -0.88  1.48   -2.14      4.22       0.95
O8    1.74   0.07   2.08   0.30       -0.88      -0.33
O9    1.66   -1.96  1.33   1.85       -3.15      -0.32
H10   1.34   -0.54  -3.02  0.09       -0.58      -2.11
H11   1.54   -1.19  -1.41  0.09       -0.79      0.10
H12   2.01   0.40   -1.76  0.84       0.69       -0.01
H13   -0.83  -0.51  -1.84  -0.93      -0.84      -0.31
H14   -0.34  1.10   -2.17  0.08       0.03       -0.16
H15   0.56   1.30   0.12   -0.53      -0.32      -0.01
H16   -1.81  1.95   0.59   0.01       0.70       0.10
H17   -2.36  0.43   -0.06  0.33       0.12       0.41
H18   -1.89  -0.47  2.27   0.73       0.82       -0.60
H19   -0.63  0.79   2.45   0.26       0.42       0.35
H20   -0.48  -1.54  0.49   0.10       0.29       0.33

C=C[C@H](OC(C)=O)S/C=C/COC

Energy above the relaxed shape: 11.77 eV

atom  x (Å)  y (Å)  z (Å)  Fx (eV/Å)  Fy (eV/Å)  Fz (eV/Å)
C1    -2.71  -1.40  -0.68  17.20      7.39       -3.03
C2    -2.64  -0.32  -1.28  2.76       4.68       -1.10
C3    -1.29  0.62   -1.64  -5.17      -3.90      -2.25
O4    -0.31  -0.28  -1.82  1.51       -4.18      2.55
C5    0.67   -0.14  -2.70  1.51       3.02       2.95
C6    1.97   -0.78  -2.44  -1.59      -6.37      -8.87
O7    0.66   0.89   -3.28  -0.05      2.90       -4.04
S8    -1.25  1.99   -0.69  0.82       3.34       0.53
C9    -0.89  1.35   0.86   -10.57     -4.21      -7.30
C10   0.02   1.48   1.57   17.40      8.15       8.27
C11   0.52   1.11   3.01   -5.86      -2.41      -0.46
O12   1.62   0.31   3.12   1.42       8.27       3.40
C13   1.63   -0.66  2.34   5.30       -8.21      -0.72
H14   -1.43  -2.04  -0.59  -3.28      1.94       -0.14
H15   -3.17  -2.06  -0.47  -12.47     -14.53     5.21
H16   -3.53  0.19   -1.34  -2.31      2.02       -0.87
H17   -1.62  0.91   -2.62  -0.01      1.05       -0.55
H18   2.76   -0.63  -3.41  -2.54      -0.02      2.63
H19   1.66   -1.97  -2.60  1.38       2.57       0.98
H20   2.50   -0.63  -1.64  2.16       1.05       4.97
H21   -1.36  0.46   1.12   -2.46      -1.28      0.20
H22   0.87   2.37   1.11   -1.97      -2.12      1.26
H23   -0.44  0.37   3.20   1.69       1.24       0.59
H24   0.41   1.92   3.79   0.74       -0.82      -1.35
H25   1.01   -1.34  2.71   -3.75      -3.36      1.17
H26   2.61   -1.39  2.57   -1.62      2.19       -0.67
H27   1.55   -0.77  1.33   -0.26      1.58       -3.37

CC(=O)/C=C(/O)c1ccco1

Energy above the relaxed shape: 1.84 eV

atom  x (Å)  y (Å)  z (Å)  Fx (eV/Å)  Fy (eV/Å)  Fz (eV/Å)
C1    2.50   0.95   2.35   -5.51      -4.30      1.89
C2    1.52   0.67   1.16   -0.37      -1.18      4.23
O3    1.76   1.13   0.11   1.28       2.01       -4.73
C4    0.31   -0.08  1.45   -1.19      -1.66      -0.79
C5    -0.67  -0.62  0.57   1.74       1.04       3.02
O6    -1.58  -1.36  1.24   -1.58      -0.66      -0.93
C7    -0.89  -0.48  -0.84  2.08       2.37       2.53
C8    -0.26  0.31   -1.73  -0.53      -0.78      -4.18
C9    -1.03  0.03   -2.99  -1.63      -0.77      3.20
C10   -2.17  -0.75  -2.50  4.86       4.10       -4.91
O11   -2.03  -0.94  -1.26  -1.92      -2.81      2.83
H12   2.80   -0.11  2.74   -0.28      2.19       -0.35
H13   1.80   1.47   3.10   1.60       -0.66      -0.67
H14   3.24   1.49   1.97   3.32       2.37       -1.16
H15   0.25   -0.43  2.49   -0.42      0.13       -0.55
H16   -2.35  -1.58  0.64   1.29       0.31       0.86
H17   0.65   0.91   -1.69  -0.46      -0.52      0.41
H18   -0.83  0.41   -3.98  -0.17      -0.12      0.03
H19   -2.94  -1.10  -3.07  -2.10      -1.06      -0.74

O=C(O)[C@H](NCCl)c1ccc(Cl)cc1

Energy above the relaxed shape: 9.21 eV

atom  x (Å)  y (Å)  z (Å)  Fx (eV/Å)  Fy (eV/Å)  Fz (eV/Å)
O1    -0.60  -2.85  1.36   0.80       1.94       -3.57
C2    -0.25  -2.17  0.36   -6.23      -12.93     0.10
O3    -0.42  -2.68  -1.00  -0.07      0.06       2.60
C4    0.40   -1.07  0.40   9.14       10.43      1.06
N5    0.62   -0.64  1.80   -8.14      -13.27     0.10
C6    1.43   0.12   2.20   8.21       15.53      4.52
Cl7   3.23   0.03   1.92   2.09       -1.31      -0.73
C8    -0.13  0.16   -0.34  -0.44      -1.53      -1.15
C9    -1.38  0.70   -0.10  3.55       -8.10      11.10
C10   -1.92  1.74   -0.54  -6.29      5.65       -3.30
C11   -1.37  2.08   -1.72  2.61       1.61       -3.09
Cl12  -2.08  3.36   -2.66  0.23       -0.29      0.11
C13   -0.08  1.50   -2.18  -4.66      9.05       -6.06
C14   0.44   0.59   -1.52  4.25       -6.02      3.29
H15   -0.72  -3.63  -0.94  0.32       1.52       0.32
H16   1.66   -1.25  0.07   -3.53      0.26       0.10
H17   0.71   -1.60  2.54   -1.08      2.97       -3.07
H18   1.54   0.45   3.34   -1.15      -1.27      -2.28
H19   1.40   1.31   1.63   -0.65      -3.03      1.41
H20   -1.66  0.33   1.39   0.17       0.77       -4.14
H21   -2.99  2.11   -0.28  2.19       -0.42      -0.10
H22   0.50   1.97   -3.12  -1.94      -1.13      2.13
H23   1.31   0.16   -1.98  0.65       -0.49      0.65